## Geometry and vibrations (computed, isolated molecules, Å, at the energy minimum)

### O=[N+]([O-])C[SiH2][SiH3], CH7NO2Si2

Frequencies (harmonic, cm-1): 22, 63, 113, 155, 205, 362, 425, 476, 511, 539, 597, 677, 724, 728, 821, 862, 909, 942, 946, 956, 958, 1197, 1233, 1404, 1452, 1601, 2240, 2248, 2254, 2261, 2275, 3095, 3172
Zero-point energy: 2.258 eV
Entropy at 298.15 K (vibrations below 60 cm^-1 counted as 60): 383.8 J/(mol K)
Rotational constants (GHz): 3.579, 1.462, 1.164

13
O=[N+]([O-])C[SiH2][SiH3]
H -0.6124 -1.2234 2.0278
H 1.5572 -1.8884 -0.0037
Si -1.4098 1.4104 0.4043
C 1.2049 -0.8645 0.0712
H -1.5308 1.7640 -1.0202
N 1.3750 -0.2419 -1.2634
H 1.8220 -0.2914 0.7587
O 1.3350 0.9815 -1.3094
O 1.5038 -0.9766 -2.2281
Si -0.6155 -0.7679 0.6228
H -2.7418 1.4794 1.0405
H -0.4966 2.3428 1.0907
H -1.3912 -1.7242 -0.1913

### O=[N+]([O-])[SiH2]C[C@@H]1CO1, C3H7NO3Si

Frequencies (harmonic, cm-1): 21, 82, 100, 136, 160, 271, 372, 419, 439, 514, 531, 748, 777, 794, 818, 839, 847, 880, 936, 959, 1029, 1098, 1150, 1166, 1190, 1241, 1286, 1392, 1425, 1459, 1515, 1532, 2308, 2338, 3071, 3117, 3122, 3168, 3218
Zero-point energy: 2.881 eV
Entropy at 298.15 K (vibrations below 60 cm^-1 counted as 60): 394.5 J/(mol K)
Rotational constants (GHz): 4.797, 0.902, 0.814

15
O=[N+]([O-])[SiH2]C[C@@H]1CO1
C 0.1507 -1.3243 1.7911
O -1.6869 1.0535 -3.0783
C 0.7919 -0.0692 1.4121
H 1.4339 0.4094 2.1397
H 0.3432 -1.7533 2.7643
H -1.5677 1.5845 -0.1909
C 0.9333 0.2979 -0.0387
H 1.4205 1.2647 -0.1644
H -1.5779 -0.8312 -0.6947
O -0.6042 -0.1029 1.8255
H -0.1470 -2.0186 1.0144
N -0.6444 0.7796 -2.4839
O 0.4597 0.7167 -3.0262
Si -0.8194 0.4223 -0.6654
H 1.5143 -0.4291 -0.6047

### O=[N+]([O-])c1ccc(C[SiH2]B(O)O)cc1, C7H10BNO4Si

Frequencies (harmonic, cm-1): 19, 28, 47, 61, 67, 93, 148, 215, 244, 302, 348, 356, 368, 400, 418, 494, 529, 539, 541, 576, 618, 640, 658, 681, 690, 709, 755, 793, 822, 850, 871, 873, 884, 952, 985, 997, 1007, 1030, 1035, 1100, 1134, 1142, 1181, 1201, 1242, 1307, 1334, 1346, 1383, 1386, 1448, 1460, 1534, 1582, 1647, 1652, 2212, 2225, 3050, 3106, 3184, 3192, 3234, 3234, 3809, 3892
Zero-point energy: 4.703 eV
Entropy at 298.15 K (vibrations below 60 cm^-1 counted as 60): 504.6 J/(mol K)
Rotational constants (GHz): 1.119, 0.298, 0.267

24
O=[N+]([O-])c1ccc(C[SiH2]B(O)O)cc1
C 1.0093 -0.2362 -0.0650
B -1.1053 2.1042 -1.7672
C 1.3015 -0.3246 1.2991
H -1.4023 -2.6446 -0.1923
O -0.6887 -3.0785 3.5818
H -2.1092 1.2038 -3.1593
C 0.0250 -1.0760 -0.5957
H 2.0600 0.3195 1.7234
O -2.2524 2.6883 -1.3149
C 0.6441 -1.2323 2.1161
C -0.3219 -2.0514 1.5527
Si 0.7420 2.3962 -0.9815
O -1.2041 1.2714 -2.8389
N -1.0194 -3.0168 2.4064
H 0.8688 -1.3159 3.1675
C 1.7019 0.7706 -0.9312
H 1.4992 3.3831 -1.7856
H -2.1292 3.2433 -0.5454
H 0.6386 2.9300 0.3986
O -1.8909 -3.7034 1.8925
C -0.6453 -1.9879 0.2063
H 2.7107 0.9646 -0.5651
H 1.7854 0.4016 -1.9546
H -0.2175 -1.0090 -1.6476

### O=[N+]([O-])c1ccc(C[SiH2]Cl)cc1, C7H8ClNO2Si

Frequencies (harmonic, cm-1): 33, 43, 45, 58, 124, 159, 222, 294, 352, 384, 417, 493, 496, 529, 560, 638, 641, 685, 701, 727, 774, 810, 846, 860, 863, 872, 886, 972, 984, 995, 1035, 1097, 1135, 1138, 1182, 1200, 1239, 1332, 1344, 1387, 1448, 1456, 1534, 1585, 1648, 1654, 2273, 2282, 3054, 3112, 3185, 3187, 3235, 3236
Zero-point energy: 3.809 eV
Entropy at 298.15 K (vibrations below 60 cm^-1 counted as 60): 459.8 J/(mol K)
Rotational constants (GHz): 2.747, 0.243, 0.235

20
O=[N+]([O-])c1ccc(C[SiH2]Cl)cc1
C 0.4988 0.2545 0.5329
H 1.9170 0.3936 -1.0744
C 0.8727 0.4538 -0.7989
H 2.4917 0.3482 1.3318
N -2.4135 1.1111 -2.4216
H 0.2023 0.8983 -2.8027
H 1.2266 0.2663 2.5549
Cl 3.1185 -2.4368 3.0624
H 0.4429 -2.5783 2.0253
O -2.0242 1.2827 -3.5673
Si 1.7194 -1.9531 1.6472
H -2.8634 0.6816 0.1567
C 1.5244 -0.0955 1.5701
O -3.5811 1.1702 -2.0655
C -1.8161 0.6130 -0.0908
H -1.1598 0.1766 1.8957
C -0.0733 0.7362 -1.7730
H 2.1784 -2.4658 0.3473
C -1.4056 0.8113 -1.3993
C -0.8554 0.3319 0.8693

### O=[N+]([O-])c1ccc(C[SiH3])cc1, C7H9NO2Si

Frequencies (harmonic, cm-1): 34, 57, 62, 140, 143, 225, 298, 354, 364, 417, 495, 512, 530, 559, 641, 671, 698, 731, 783, 819, 844, 860, 871, 878, 942, 963, 966, 983, 994, 1035, 1102, 1135, 1142, 1186, 1200, 1243, 1332, 1345, 1386, 1448, 1460, 1534, 1583, 1647, 1653, 2252, 2259, 2260, 3049, 3104, 3184, 3185, 3234, 3234
Zero-point energy: 3.969 eV
Entropy at 298.15 K (vibrations below 60 cm^-1 counted as 60): 432.2 J/(mol K)
Rotational constants (GHz): 2.813, 0.435, 0.407

20
O=[N+]([O-])c1ccc(C[SiH3])cc1
N -2.5945 2.0858 -1.3066
H 1.1443 1.4277 1.2757
O -2.4565 3.2952 -1.1931
C -0.5854 1.8090 0.0806
C 0.2317 -0.4067 0.6315
H 2.1782 -2.2962 -1.0954
H -0.9070 -2.0344 -0.1853
O -3.4912 1.5436 -1.9363
Si 2.6901 -1.6334 0.1191
C -1.7467 -0.1517 -0.7479
H 3.6833 -2.5054 0.7762
C -0.8161 -0.9590 -0.1103
C -1.6148 1.2237 -0.6395
H -2.5629 -0.5668 -1.3173
H -0.5184 2.8837 0.1390
H 1.6437 -0.8170 2.1888
C 1.2533 -1.2876 1.2853
C 0.3348 0.9846 0.7110
H 3.3271 -0.3562 -0.2553
H 0.8071 -2.2385 1.5798

### O=[N+]([O-])c1ccc([SiH2]CC(F)F)cc1, C8H9F2NO2Si

Frequencies (harmonic, cm-1): 15, 30, 46, 52, 92, 103, 164, 189, 273, 277, 321, 386, 405, 451, 480, 512, 522, 541, 571, 636, 696, 698, 729, 740, 759, 826, 860, 863, 867, 882, 959, 982, 990, 1002, 1037, 1086, 1117, 1126, 1138, 1144, 1208, 1216, 1233, 1302, 1345, 1386, 1395, 1413, 1423, 1458, 1524, 1582, 1634, 1644, 2254, 2272, 3052, 3094, 3113, 3173, 3182, 3232, 3232
Zero-point energy: 4.397 eV
Entropy at 298.15 K (vibrations below 60 cm^-1 counted as 60): 494.3 J/(mol K)
Rotational constants (GHz): 1.200, 0.271, 0.254

23
O=[N+]([O-])c1ccc([SiH2]CC(F)F)cc1
C -0.2772 2.2140 0.1473
H 0.6519 0.9328 3.1526
H 0.0223 1.2742 -1.7449
H 1.4634 -0.8872 1.6758
H 2.5428 -1.9784 -0.7303
C 0.7975 0.0529 -0.1479
C 0.9706 -0.0273 1.2400
C 0.1684 1.1874 -0.6762
Si 1.3212 -1.3483 -1.2679
H -0.7583 3.0948 -0.2479
O -0.4375 3.0033 3.6012
H -0.0231 -3.2207 -0.3830
C -0.0369 -2.6507 -1.3136
F -2.3339 -3.0506 -1.6695
C 0.5265 0.9837 2.0826
H 1.5714 -0.8140 -2.6176
H -1.7401 -1.4554 -0.6521
O -1.0615 4.1476 1.8703
N -0.5661 3.1629 2.3967
C -0.0906 2.0866 1.5142
H 0.1457 -3.3501 -2.1318
F -1.4471 -1.2876 -2.6094
C -1.4094 -2.0698 -1.4886